# Calculated proton affinities (gas phase, 298.15 K, from a machine-learned potential, ±0.5 kcal/mol)

## CCC(=O)OOC(C)=O

ion formed: atom | proton affinity (kcal/mol)
- CCC(=[OH+])OOC(C)=O: O | 191.1
- CCC(=O)OOC(C)=[OH+]: O | 190.6

## CCCC(=O)OOC(C)=O

- CCCC(=[OH+])OOC(C)=O: O | 192.4
- CCCC(=O)OOC(C)=[OH+]: O | 190.9

## COCC(=O)OOC(C)=O

- COCC(=[OH+])OOC(C)=O: O | 195.8
- COCC(=O)OOC(C)=[OH+]: O | 195.2
- C[OH+]CC(=O)OOC(C)=O: O | 195.1
- COCC(=O)[OH+]OC(C)=O: O | 179.1

## COCCC(=O)OOC(C)=O

- C[OH+]CCC(=O)OOC(C)=O: O | 207.8
- COCCC(=[OH+])OOC(C)=O: O | 205.3

## C#CCOOC(C)=O

- C#CCOOC(C)=[OH+]: O | 198.5

## CC(=O)OCOOC(C)=O

- CC(=O)OOCOC(C)=[OH+]: O | 203.1
- CC(=O)OCOOC(C)=[OH+]: O | 202.8
- CC(=O)OC[OH+]OC(C)=O: O | 185.1

## CC(=O)OOCB(O)O

- CC(=[OH+])OOCB(O)O: O | 199.0
- CC(=O)O[OH+]CB(O)O: O | 189.0
- CC(=O)OOCB(O)[OH2+]: O | 180.6

## CC(=O)OOCC(F)(F)F

- CC(=[OH+])OOCC(F)(F)F: O | 192.4

## CC(=O)OOCC(N)=O

- CC(=O)OOCC(N)=[OH+]: O | 212.3
- CC(=[OH+])OOCC(N)=O: O | 195.8

## CC(=O)OOCCC#N

- CC(=[OH+])OOCCC#N: O | 196.1
- CC(=O)OOCCC#[NH+]: N | 192.0

## CC(=O)OOCCC(=O)O

- CC(=[OH+])OOCCC(=O)O: O | 211.0
- CC(=O)OOCCC(O)=[OH+]: O | 210.8

## CC(=O)OOCCO

- CC(=[OH+])OOCCO: O | 204.2
- CC(=O)O[OH+]CCO: O | 187.8